## Tautomers, calculated (gas phase, 298.15 K, ±0.5 kcal/mol)

tautomer A: tautomer B, ΔH (A to B) (kcal/mol), ΔG (A to B) (kcal/mol), B at equilibrium (%)
COCCC(=O)Cl: COCC=C(O)Cl, 16.9, 17.2, <1
CSC1CC(S(C)(=O)=O)OC1=O: CSC1=C(O)OC(S(C)(=O)=O)C1, 19.3, 19.0, <1
CC(=O)Nc1csc(CN)n1: C=C(O)Nc1csc(CN)n1, 25.3, 26.0, <1
CC(=O)Nc1csc(CN)n1: CC(O)=Nc1csc(CN)n1, 7.0, 8.0, <1
COC(=O)C1CN(Br)CCO1: COC(O)=C1CN(Br)CCO1, 24.2, 23.7, <1
CS(=O)CC(=O)S: CS(=O)C=C(O)S, 10.3, 10.2, <1
CS(=O)CC(=O)S: CS(=O)CC(O)=S, 2.7, 3.4, <1
CC(=O)c1cccc(NC[N+](=O)[O-])c1: C=C(O)c1cccc(NC=[N+]([O-])O)c1, 22.6, 22.1, <1
CC(=O)c1cccc(NC[N+](=O)[O-])c1: CC(=O)c1cccc(NC=[N+]([O-])O)c1, 9.8, 9.0, <1
CC(=O)c1cccc(NC[N+](=O)[O-])c1: C=C(O)c1cccc(NC[N+](=O)[O-])c1, 12.3, 12.6, <1
CN(C)CNC[N+](=O)[O-]: CN(C)CNC=[N+]([O-])O, 11.1, 10.6, <1
NC(=O)CNS(=O)(=O)c1cccc(N)c1: NC(O)=CNS(=O)(=O)c1cccc(N)c1, 23.3, 23.2, <1
NC(=O)CNS(=O)(=O)c1cccc(N)c1: N=C(O)CNS(=O)(=O)c1cccc(N)c1, 12.7, 12.8, <1